Calculated conformers (isolated molecules, atoms numbered as in the SMILES, hydrogens last, ±0.1 kcal/mol):

O=C(O)[C@@]1(Nc2cccnn2)CC[C@@H](Cl)C[C@H](O)C1

| conformer | shape | energy above the lowest (kcal/mol) |
| --- | --- | --- |
| 1 | O1-C2-O3-H20 177°; O1-C2-C4-N5 134°; C2-C4-N5-C6 81°; C4-N5-C6-C7 149°; C16-C17-O18-H33 62°; hydrogen bond O3-H···N11 1.66 Å; hydrogen bond N5-H···O18 2.16 Å | 0.00 |
| 2 | O1-C2-O3-H20 -1°; O1-C2-C4-N5 142°; C2-C4-N5-C6 178°; C4-N5-C6-C7 -170°; C16-C17-O18-H33 -144°; hydrogen bond O18-H···N11 1.91 Å | 0.29 |
| 3 | O1-C2-O3-H20 -2°; O1-C2-C4-N5 32°; C2-C4-N5-C6 57°; C4-N5-C6-C7 -174°; C16-C17-O18-H33 -125° | 2.11 |
| 4 | O1-C2-O3-H20 175°; O1-C2-C4-N5 -157°; C2-C4-N5-C6 73°; C4-N5-C6-C7 156°; C16-C17-O18-H33 61°; hydrogen bond N5-H···O18 2.06 Å | 2.30 |
| 5 | O1-C2-O3-H20 -165°; O1-C2-C4-N5 110°; C2-C4-N5-C6 78°; C4-N5-C6-C7 163°; C16-C17-O18-H33 162°; hydrogen bond O3-H···N11 1.72 Å | 3.63 |

O=C(O)[C@@]1(Nc2cccnn2)CC[C@H](Cl)C[C@H](O)C1

| conformer | shape | energy above the lowest (kcal/mol) |
| --- | --- | --- |
| 1 | O1-C2-O3-H20 -175°; O1-C2-C4-N5 124°; C2-C4-N5-C6 74°; C4-N5-C6-C7 162°; C16-C17-O18-H33 172°; hydrogen bond O3-H···N11 1.69 Å | 0.00 |
| 2 | O1-C2-O3-H20 3°; O1-C2-C4-N5 -152°; C2-C4-N5-C6 48°; C4-N5-C6-C7 -172°; C16-C17-O18-H33 57° | 1.50 |
| 3 | O1-C2-O3-H20 3°; O1-C2-C4-N5 -36°; C2-C4-N5-C6 -53°; C4-N5-C6-C7 171°; C16-C17-O18-H33 -176° | 1.81 |
| 4 | O1-C2-O3-H20 -174°; O1-C2-C4-N5 121°; C2-C4-N5-C6 76°; C4-N5-C6-C7 162°; C16-C17-O18-H33 66°; hydrogen bond O3-H···N11 1.69 Å | 2.13 |
| 5 | O1-C2-O3-H20 -4°; O1-C2-C4-N5 40°; C2-C4-N5-C6 47°; C4-N5-C6-C7 -170°; C16-C17-O18-H33 178° | 2.52 |

O=C(O)[C@@]1(O)CCCNCC1

| conformer | shape | energy above the lowest (kcal/mol) |
| --- | --- | --- |
| 1 | O1-C2-O3-H12 177°; O1-C2-C4-O5 -5°; C2-C4-O5-H13 5°; hydrogen bond O3-H···N9 1.66 Å; hydrogen bond O5-H···O1 1.91 Å | 0.00 |
| 2 | O1-C2-O3-H12 -179°; O1-C2-C4-O5 179°; C2-C4-O5-H13 -174°; hydrogen bond O3-H···O5 1.85 Å; hydrogen bond O5-H···N9 1.94 Å | 1.03 |
| 3 | O1-C2-O3-H12 179°; O1-C2-C4-O5 -175°; C2-C4-O5-H13 -172°; hydrogen bond O3-H···O5 1.83 Å; hydrogen bond O5-H···N9 1.83 Å | 2.24 |
| 4 | O1-C2-O3-H12 0°; O1-C2-C4-O5 -11°; C2-C4-O5-H13 17°; hydrogen bond O5-H···O1 2.06 Å | 4.24 |
| 5 | O1-C2-O3-H12 1°; O1-C2-C4-O5 -149°; C2-C4-O5-H13 -164°; hydrogen bond O5-H···N9 2.04 Å | 4.75 |